A distorted molecule, calculated positions (Å), displacements from the relaxed shape (Å), forces (eV/Å, ±0.009) and work on the way back, half of force times distance (eV). Atoms in the order of the SMILES, hydrogens last

## C#CCC/C(CCO)=N/O

21
positions, displacements, forces, work
C 1.167 1.765 3.907 -0.001 0.011 0.044 -0.478 -1.300 -8.608 0.196
C 1.111 1.569 2.652 0.013 -0.070 -0.013 0.089 1.560 6.158 0.094
C 1.016 1.522 1.223 0.035 0.041 0.006 -1.526 -0.738 -1.621 0.047
C -0.138 0.490 0.790 -0.014 -0.004 -0.066 0.730 1.668 5.298 0.183
C -0.289 0.271 -0.566 0.032 -0.025 0.050 -1.535 -0.425 -5.715 0.162
C -1.357 -0.718 -1.074 -0.020 -0.004 -0.004 0.404 -0.260 0.716 0.005
C -0.676 -2.046 -1.504 0.009 -0.019 -0.040 -1.137 1.559 2.298 0.066
O -0.085 -2.581 -0.257 -0.024 -0.021 0.043 -0.577 0.824 -1.980 0.044
N 0.373 0.964 -1.439 -0.027 -0.026 -0.030 1.281 1.058 4.389 0.097
O 0.110 0.741 -2.693 -0.002 0.048 0.066 -0.444 -0.400 -4.190 0.147
H 1.247 1.878 4.891 0.007 0.018 -0.026 0.254 0.311 3.275 0.039
H 0.748 2.496 0.731 -0.034 0.049 -0.027 0.525 -0.749 0.719 0.037
H 1.971 1.171 0.848 0.040 0.036 0.040 0.066 0.065 -0.420 0.006
H 0.038 -0.460 1.290 -0.043 0.023 -0.008 0.224 -0.184 0.069 0.007
H -1.086 0.847 1.322 -0.015 0.019 0.035 0.935 -0.292 -1.002 0.027
H -2.108 -0.900 -0.256 -0.065 0.002 0.005 0.740 -0.010 -0.809 0.026
H -1.865 -0.293 -1.939 0.016 0.030 -0.011 -0.016 0.056 0.087 0.000
H -1.460 -2.706 -1.824 -0.011 0.008 0.014 -0.149 -0.531 -0.407 0.004
H 0.035 -1.826 -2.292 -0.012 0.025 -0.040 0.345 -0.258 0.103 0.007
H 0.427 -3.252 -0.674 -0.006 0.089 -0.123 0.985 -1.160 0.494 0.085
H 0.677 1.346 -3.236 -0.019 0.048 -0.014 -0.716 -0.794 1.147 0.020

Sum of the work: 1.301 eV. Energy above the relaxed shape: 1.274 eV